Enthalpies of isomers of C9H14O2, calculated (gas phase, 298.15 K, from a machine-learned potential, ±0.2 kcal/mol):

isomer: ΔH relative to the lowest isomer listed (kcal/mol)
C1CO[C@H]2C[C@H]3O[C@H]3C[C@@H]2C1: 0.0
C1CO[C@H]2C[C@H]3O[C@H]3C[C@H]2C1: 4.3